## Bond dissociation enthalpy by substituent, calculated (isolated molecules, 298.15 K, from a machine-learned potential, ±2 kJ/mol)

substituent: molecule, product, bond dissociation enthalpy (kJ/mol)
chloro: ClCCCC1CCC1, ClC[CH]CC1CCC1 + [H], 411
H: CCCC1CCC1, C[CH]CC1CCC1 + [H], 413
4-pyridyl: c1cc(CCCC2CCC2)ccn1, [CH](Cc1ccncc1)CC1CCC1 + [H], 414
aminomethyl: NCCCCC1CCC1, NCC[CH]CC1CCC1 + [H], 414
cyclobutyl: C1CC(CCCC2CCC2)C1, [CH]1CC(CCCC2CCC2)C1 + [H], 418
fluoro: FCCCC1CCC1, FC[CH]CC1CCC1 + [H], 418

4-aminophenyl: Nc1ccc(C(N)(O)CO)cc1, N[C](O)c1ccc(N)cc1 + [CH2]O, 316
silyl: NC(O)([SiH3])CO, N[C](O)[SiH3] + [CH2]O, 325
methylthio: CSC(N)(O)CO, CS[C](N)O + [CH2]O, 350
H: NC(O)CO, N[CH]O + [CH2]O, 357
aminomethyl: NCC(N)(O)CO, NC[C](N)O + [CH2]O, 357
methyl: CC(N)(O)CO, C[C](N)O + [CH2]O, 358
acetoxy: CC(=O)OC(N)(O)CO, CC(=O)O[C](N)O + [CH2]O, 361

aminomethyl: CC(C)c1nccc(CN)n1, CC(C)c1n[c]cc(CN)n1 + [H], 443
tert-butyl: CC(C)c1nccc(C(C)(C)C)n1, CC(C)c1n[c]cc(C(C)(C)C)n1 + [H], 443
isopropyl: CC(C)c1ccnc(C(C)C)n1, CC(C)c1c[c]nc(C(C)C)n1 + [H], 444
ethyl: CCc1ccnc(C(C)C)n1, CCc1c[c]nc(C(C)C)n1 + [H], 444
benzyl: CC(C)c1nccc(Cc2ccccc2)n1, CC(C)c1n[c]cc(Cc2ccccc2)n1 + [H], 444
cyclopropyl: CC(C)c1nccc(C2CC2)n1, CC(C)c1n[c]cc(C2CC2)n1 + [H], 444
phenyl: CC(C)c1nccc(-c2ccccc2)n1, CC(C)c1n[c]cc(-c2ccccc2)n1 + [H], 445
dimethylamino: CC(C)c1nccc(N(C)C)n1, CC(C)c1n[c]cc(N(C)C)n1 + [H], 446
acetyl: CC(=O)c1ccnc(C(C)C)n1, CC(=O)c1c[c]nc(C(C)C)n1 + [H], 446
formyl: CC(C)c1nccc(C=O)n1, CC(C)c1n[c]cc(C=O)n1 + [H], 446
methylsulfonyl: CC(C)c1nccc(S(C)(=O)=O)n1, CC(C)c1n[c]cc(S(C)(=O)=O)n1 + [H], 446
amino: CC(C)c1nccc(N)n1, CC(C)c1n[c]cc(N)n1 + [H], 446
trifluoromethyl: CC(C)c1nccc(C(F)(F)F)n1, CC(C)c1n[c]cc(C(F)(F)F)n1 + [H], 447
bromo: CC(C)c1nccc(Br)n1, CC(C)c1n[c]cc(Br)n1 + [H], 447
methylthio: CSc1ccnc(C(C)C)n1, CSc1c[c]nc(C(C)C)n1 + [H], 447
hydroxymethyl: CC(C)c1nccc(CO)n1, CC(C)c1n[c]cc(CO)n1 + [H], 447
acetamido: CC(=O)Nc1ccnc(C(C)C)n1, CC(=O)Nc1c[c]nc(C(C)C)n1 + [H], 448
chloro: CC(C)c1nccc(Cl)n1, CC(C)c1n[c]cc(Cl)n1 + [H], 448
carboxy: CC(C)c1nccc(C(=O)O)n1, CC(C)c1n[c]cc(C(=O)O)n1 + [H], 448
methoxy: COc1ccnc(C(C)C)n1, COc1c[c]nc(C(C)C)n1 + [H], 450